**Calculated conformers (isolated molecules, atoms numbered as in the SMILES, hydrogens last, machine-learned potential, ±0.1 kcal/mol)**

CC(=O)[C@H]1CCC[C@@H](C2CC2)C1

conformer: shape | energy above the lowest (kcal/mol)
1: C1-C2-C4-C5 84°; C7-C8-C9-C10 -153°; C2 on C4 equatorial; C9 on C8 equatorial | 0.00
2: C1-C2-C4-C5 164°; C7-C8-C9-C10 -83°; C2 on C4 equatorial; C9 on C8 equatorial | 0.07
3: C1-C2-C4-C5 84°; C7-C8-C9-C10 158°; C2 on C4 equatorial; C9 on C8 equatorial | 1.57
4: C1-C2-C4-C5 85°; C7-C8-C9-C10 -34°; C2 on C4 equatorial; C9 on C8 equatorial | 1.74
5: C1-C2-C4-C5 167°; C7-C8-C9-C10 47°; C2 on C4 equatorial; C9 on C8 equatorial | 1.77

C=C[C@H]1CO[C@H](c2ccccc2)C1

1: C1-C2-C3-C4 121°; O5-C6-C7-C8 -8° | 0.00
2: C1-C2-C3-C4 -13°; O5-C6-C7-C8 154° | 0.95
3: C1-C2-C3-C4 129°; O5-C6-C7-C8 162° | 0.97
4: C1-C2-C3-C4 -123°; O5-C6-C7-C8 -6° | 1.04
5: C1-C2-C3-C4 7°; O5-C6-C7-C8 -10° | 1.23

C=C[C@H]1CO[C@@H](c2ccccc2)C1

1: C1-C2-C3-C4 119°; O5-C6-C7-C8 -162° | 0.00
2: C1-C2-C3-C4 -120°; O5-C6-C7-C8 -159° | 0.91
3: C1-C2-C3-C4 128°; O5-C6-C7-C8 1° | 0.96
4: C1-C2-C3-C4 5°; O5-C6-C7-C8 27° | 1.25

Clc1ccc(COCCc2ccccc2)cc1

1: C4-C5-C6-O7 -33°; C5-C6-O7-C8 -72°; C6-O7-C8-C9 163°; O7-C8-C9-C10 -65°; C8-C9-C10-C11 -81° | 0.00
2: C4-C5-C6-O7 -46°; C5-C6-O7-C8 -70°; C6-O7-C8-C9 177°; O7-C8-C9-C10 180°; C8-C9-C10-C11 -95° | 1.59
3: C4-C5-C6-O7 -139°; C5-C6-O7-C8 70°; C6-O7-C8-C9 -178°; O7-C8-C9-C10 179°; C8-C9-C10-C11 -83° | 1.60
4: C4-C5-C6-O7 -43°; C5-C6-O7-C8 169°; C6-O7-C8-C9 -174°; O7-C8-C9-C10 63°; C8-C9-C10-C11 -86° | 1.66
5: C4-C5-C6-O7 -140°; C5-C6-O7-C8 -179°; C6-O7-C8-C9 -180°; O7-C8-C9-C10 179°; C8-C9-C10-C11 -90° | 2.21

CS(=O)(=O)[C@H]1N[C@@H]1CN

1: C1-S2-C5-N6 86°; N6-C7-C8-N9 -38°; C7-C8-N9-H18 -179° | 0.00
2: C1-S2-C5-N6 -147°; N6-C7-C8-N9 -40°; C7-C8-N9-H18 60° | 0.84
3: C1-S2-C5-N6 85°; N6-C7-C8-N9 -37°; C7-C8-N9-H18 -73° | 1.02
4: C1-S2-C5-N6 85°; N6-C7-C8-N9 80°; C7-C8-N9-H18 175° | 1.07
5: C1-S2-C5-N6 -142°; N6-C7-C8-N9 81°; C7-C8-N9-H18 178° | 1.70

C[C@H]1CCCC[C@H]1C1CC1

1: C6-C7-C8-C9 -144°; C1 on C2 equatorial; C8 on C7 axial | 0.00
2: C6-C7-C8-C9 -157°; C1 on C2 axial; C8 on C7 equatorial | 0.09
3: C6-C7-C8-C9 -46°; C1 on C2 axial; C8 on C7 equatorial | 1.72
4: C6-C7-C8-C9 69°; C1 on C2 axial; C8 on C7 equatorial | 3.91
5: C6-C7-C8-C9 -18°; C1 on C2 equatorial; C8 on C7 axial | 4.04